Enthalpies of isomers of C7H10F3N5O4S (computed, isolated molecules, 298.15 K, machine-learned potential, ±0.9 kcal/mol)

{"isomer": "NN[C@](O)(Cc1ccnc(OC(F)(F)F)n1)S(N)(=O)=O", "enthalpy_above_the_lowest_of_these_kcal_per_mol": 0.0}
{"isomer": "CNC(=O)[C@](CS(C)(=O)=O)(OC(F)(F)F)c1nnn[nH]1", "enthalpy_above_the_lowest_of_these_kcal_per_mol": 13.2}